**Geometry (calculated, isolated molecules, Å, at the energy minimum)**

32
C15H12N4O
H -0.7692 -1.8192 -2.2620
H -0.9087 -0.2717 -4.1729
C -0.4803 3.4048 -1.4923
H -0.5394 5.2804 -2.5068
H 1.2155 -4.8232 5.0122
N 2.0073 -3.1477 4.1183
C -0.4785 -0.2747 -0.7824
N -0.3373 1.6523 0.7477
C -0.6948 -0.7512 -2.1064
N -0.6896 3.7345 -3.8728
C -0.5169 2.0008 -1.6476
C -0.7439 2.4320 -4.0225
C -0.6688 1.5002 -2.9577
C 1.0613 -4.0762 4.2458
N -0.0637 -4.1770 3.5343
H -0.9603 -2.1657 0.1588
C -0.4192 1.0909 -0.5575
H -1.1684 -3.3212 2.0317
C -0.3394 -1.2838 0.2771
O 1.0606 1.8833 1.0599
C -0.2431 -3.2565 2.5912
C -0.7693 0.1044 -3.1682
C 1.8049 -2.2416 3.1633
H 2.5655 -1.4777 3.0483
H -0.6082 0.9412 1.4169
C 0.6842 -2.2449 2.3333
H 1.0733 2.8140 1.2971
C 0.5339 -1.2249 1.2968
C -0.5656 4.2036 -2.6023
H -0.8564 2.0600 -5.0354
H -0.4025 3.8395 -0.5077
H 1.2169 -0.3846 1.3619

Structure: ONc1c(/C=C/c2cncnc2)ccc2cnccc12

32
C15H12N4O
H -2.2032 0.3091 1.8123
C 0.9223 -0.6606 1.9592
C 2.5692 -0.7140 3.7057
H -2.5935 0.5267 -4.2262
C -0.6488 -0.5969 0.0997
C 1.2795 -0.4680 3.3120
O -1.8427 -1.0741 3.1468
H 2.8649 -0.5704 4.7359
C 1.9388 -1.0797 1.0759
H -3.4212 0.1469 -1.8443
H -2.8012 -0.9399 0.1305
C 3.2315 -1.3062 1.6093
H 0.5505 -0.1165 4.0253
C -2.0183 -0.4340 -0.4250
C -2.3821 0.2153 -1.5429
H -0.2325 1.8672 -0.9115
C 1.6555 -1.2461 -0.3019
C -1.5248 1.0193 -2.4210
N -1.0209 1.7924 -4.6337
H 2.4417 -1.5741 -0.9685
H -1.7803 -0.7293 4.0411
N -1.3842 0.0332 2.3402
C -0.4661 1.8091 -1.9672
H 0.6027 3.0502 -4.7535
C 0.3990 -0.9989 -0.7755
N 0.2920 2.5346 -2.7854
C -0.0187 2.4743 -4.0815
N 3.5532 -1.1405 2.8709
C -1.7683 1.0797 -3.7919
H 4.0207 -1.6361 0.9420
H 0.1723 -1.1380 -1.8232
C -0.3871 -0.4349 1.4465

Structure: ONc1c(/C=C\c2cncnc2)ccc2cnccc12

16
C6H7NS2
H 1.9303 -0.5447 1.2011
H -0.9040 -1.2927 -1.2118
C -0.0631 -0.6652 -0.9528
S 0.4405 0.5575 2.8084
H 1.2755 -1.8146 -2.2917
C 0.4429 0.2355 -2.0525
H -0.0694 0.2034 -3.0013
S -2.3978 1.5366 3.0830
C 1.2412 -0.9639 -1.6295
C 0.9337 -0.1592 1.3265
C -1.1327 0.7923 2.1292
H 2.1512 -0.7840 -1.0777
N -1.2762 0.3827 0.9059
C -0.0955 -0.1621 0.4341
H 0.8084 1.2067 -1.7551
H -3.2850 1.4717 2.0842

Structure: Sc1nc(C2CC2)cs1

25
C9H13NOS
C -1.6371 -0.2826 3.1793
N -1.4469 -1.5528 0.7433
C 0.7672 1.2178 -0.6414
H 2.3693 0.6100 0.6790
H -0.6534 -2.9638 -2.1953
C 0.0041 -0.0817 -0.5193
C 0.5853 1.8604 -2.0150
H 0.3791 1.9139 0.1031
O 0.6031 0.9092 2.4692
S -0.7956 0.7514 1.9886
H 2.6781 0.2794 -1.0383
C -1.4084 -2.4324 -0.2586
H -2.6453 -0.4944 2.8368
H -1.0756 -1.2023 3.3144
C -0.7501 -0.4289 0.6106
H 2.7958 1.9294 -0.4184
H -0.4682 1.9808 -2.2654
H -1.9867 -3.3364 -0.1231
H 1.0536 2.8438 -2.0225
C 2.2472 0.9915 -0.3320
H -1.6499 0.3082 4.0922
C 0.0364 -1.0321 -1.5386
H 0.6095 -0.8393 -2.4349
H 1.0579 1.2706 -2.8007
C -0.6693 -2.2196 -1.4128

Structure: CC(C)c1cccnc1[S@@](C)=O

33
C16H16O
H -1.1440 -2.5041 0.3233
H -1.5253 3.6843 1.3108
C 0.4957 -2.9593 -2.6042
H -3.4072 2.0535 1.1095
H -1.6350 -5.5939 -2.5943
H 0.1542 -4.5731 -3.9727
H 4.2493 2.4036 0.1790
C 0.1387 -2.3450 -1.3998
C -2.9685 2.2781 2.0794
C 1.1807 0.9358 0.3484
C 0.4960 1.9757 1.0070
H -1.0995 2.9919 2.8854
H 3.0041 4.2284 1.3077
C -1.4977 -4.0982 -1.0550
C 0.8237 -1.1113 -1.0094
O -0.8206 1.7471 1.2624
H 3.0826 0.3082 -0.3953
C 2.5359 1.1165 0.0707
H -2.9874 1.3758 2.6869
C 2.5027 3.3095 1.0388
C 3.1985 2.2916 0.4028
C -0.8647 -2.9414 -0.6252
C -1.1403 -4.6915 -2.2641
H -0.4348 -0.4930 0.5571
C -1.5537 2.7738 1.9150
H -3.5739 3.0394 2.5683
C 0.4611 -0.2870 -0.0131
H 0.6282 3.9547 1.8445
H 1.2757 -2.5143 -3.2088
C 1.1534 3.1546 1.3472
H 1.6783 -0.8470 -1.6231
C -0.1369 -4.1190 -3.0358
H -2.2694 -4.5442 -0.4433

Structure: CCOc1ccccc1/C=C/c1ccccc1